**Enthalpies of isomers (computed, isolated molecules, 298.15 K)**

**C8H13NOS (±0.9 kJ/mol)**

isomer: relative enthalpy (kJ/mol)
- CC#CC/C(=N/CSC)OC: 19
- CC#CC/C(=N\CSC)OC: 0

**C3H8BrN3O (±1.5 kJ/mol)**

- CN(C)NC(=O)NBr: 209
- NCNC(=O)[C@H](N)Br: 21
- NC(N)C(=O)NCBr: 18
- NCNC(=O)NCBr: 0

**C7H13F2NOS (±2 kJ/mol)**

- CO[C@H]1CSC[C@H]1N(C)C(F)F: 72
- O[C@H]1CC[C@@H](NC(F)F)CSC1: 0

**C5H8O4 (±0.8 kJ/mol)**

- O=C(O)C/C=C/OCO: 10
- O=C(O)C/C=C\OCO: 0

**C10H18S (±2 kJ/mol)**

- C=C[C@H]1CCC[C@@H](SC)CC1: 91
- C1CCS[C@H]2CCC[C@H]2CC1: 35
- C1CC[C@H]2CSCCC[C@@H]2C1: 0

**C10H18O2 (±2 kJ/mol)**

- C=C[C@H](O/C=C/OC)C(C)(C)C: 282
- OCC[C@H]1CC[C@@H]2CCO[C@@H]2C1: 108
- CC(C)(C)[C@H]1CC[C@H](CO)C1=O: 65
- C[C@H]1CC[C@@H]([C@@H](C)CC(=O)O)C1: 0

**C10H8OS2 (±2 kJ/mol)**

- S=C(Cc1cccs1)c1ccco1: 39
- Sc1ccc(Oc2ccccc2)s1: 0

**C14H14N2 (±1.1 kJ/mol)**

- N#Cc1ccc(/N=C\C=C/C2CCC2)cc1: 18
- N#Cc1ccc(/N=C\C=C\C2CCC2)cc1: 9
- N#Cc1ccc(/N=C/C=C\C2CCC2)cc1: 8
- N#Cc1ccc(/N=C/C=C/C2CCC2)cc1: 0